## Reaction energies (calculated, isolated molecules, 298.15 K, machine-learned potential, ±2 kJ/mol)

| reaction | type | reaction enthalpy (kJ/mol) | Gibbs energy of reaction (kJ/mol) |
| --- | --- | --- | --- |
| C=CC(O)N(C)C + methane, C → ethylene, C=C + CC(O)N(C)C | exchange of groups with methane | 17 | 14 |
| C=CC(O)N(C)C + methane, C → propene, C=CC + CN(C)CO | exchange of groups with methane | 22 | 12 |
| C=CC(O)N(C)C + water, O → CC(O)C(O)N(C)C | addition of water to the C=C bond | -61 | -14 |
| C=CC(O)N(C)C + bromine, BrBr → CN(C)C(O)C(Br)CBr | addition of bromine to the C=C bond | -123 | -75 |
| C=CC(O)N(C)C + hydrogen bromide, Br → CN(C)C(O)CCBr | addition of hydrogen bromide to the C=C bond | -74 | -30 |
| C=CC(O)N(C)C + water, O → CN(C)C(O)CCO | addition of water to the C=C bond | -49 | 0 |
| C=CC(O)N(C)C → C=CC(=O)N(C)C + hydrogen, [H][H] | loss of hydrogen from the alcohol | 6 | -37 |
| C=CC(O)N(C)C + hydrogen, [H][H] → CCC(O)N(C)C | hydrogenation of the C=C bond | -129 | -93 |